Calculated reaction enthalpies from bond strengths (isolated molecules, 298.15 K, bond dissociation enthalpies in kcal/mol, machine-learned potential, ±0.5 kcal/mol)

O=C1CC(O)CN1[N+](=O)[O-] + hydrogen, [H][H] -> O=[NH+][O-] + O=C1CC(O)CN1: ΔH -28.5 kcal/mol
  broken: N-N in O=C1CC(O)CN1[N+](=O)[O-] 46.2, H-H in hydrogen, [H][H] 104.1
  formed: N-H in O=[NH+][O-] 70.4, N-H in O=C1CC(O)CN1 108.4

CCCC(O)[Si](C)(C)C + hydrogen, [H][H] -> ethane, CC + CC(O)[Si](C)(C)C: ΔH -9.8 kcal/mol
  broken: C-C in CCCC(O)[Si](C)(C)C 85.6, H-H in hydrogen, [H][H] 104.1
  formed: C-H in ethane, CC 101.0, C-H in CC(O)[Si](C)(C)C 98.5